## Geometry, calculated (gas phase, Å, at the energy minimum)

### CN(C)[C@H](B(O)O)[C@](c1ncsc1C=O)(C(F)F)n1nnnc1Cl, C10H12BClF2N6O3S

36
CN(C)[C@H](B(O)O)[C@](c1ncsc1C=O)(C(F)F)n1nnnc1Cl C10H12BClF2N6O3S
H -3.9756 1.1127 -1.3669
N 1.8391 -2.8758 -1.8767
C 2.7713 2.4146 1.0058
H 3.2984 3.3521 1.0880
C 1.8299 0.2230 1.3202
N -0.9545 -0.1792 1.0808
C -0.9072 0.4906 -0.2264
H -0.4848 1.5615 2.1457
N 0.8534 -1.0293 -1.2682
C 2.0409 -1.6334 -1.5057
B -2.2586 0.2724 -1.0844
Cl 3.5666 -0.9402 -1.3490
C 0.5156 0.3468 -0.8744
O 1.4291 -1.2940 3.0691
N 0.4994 -3.0367 -1.8844
F -0.4206 0.8223 -2.9826
H 0.4260 2.2749 -1.9016
H -1.8927 -1.4332 -1.8921
O -2.6140 -0.7928 -1.8274
C 1.3814 -1.0652 1.8791
F 1.7293 1.0575 -2.7868
C 1.5129 0.8475 0.1387
H -2.8955 -1.0732 1.1420
H -0.9318 1.5673 -0.0281
H -1.6156 -2.0591 0.4079
C -1.8319 -1.3393 1.1912
N -0.0963 -1.9504 -1.5325
N 2.0401 2.0984 -0.0296
H 1.0570 -1.8280 1.1609
H -2.2188 1.1762 2.1276
S 2.8474 1.2444 2.2487
H -1.6439 -1.8119 2.1548
C 0.5600 1.2231 -2.1348
H -1.0936 0.2203 3.1199
C -1.2097 0.7490 2.1741
O -3.1528 1.2871 -0.9028

Rotational constants (GHz): 0.274, 0.228, 0.190

### CSc1nnc(C(=O)OCCS[C@]2(CCO)CCCN2)c(Cl)n1, C13H19ClN4O3S2

42
CSc1nnc(C(=O)OCCS[C@]2(CCO)CCCN2)c(Cl)n1 C13H19ClN4O3S2
H 2.0434 3.7855 0.2745
H 2.4134 -0.4242 3.3518
C 2.0301 -0.2237 2.3532
C -4.8445 -5.5765 0.1769
H 4.5441 3.9423 -0.1772
H -4.2331 -5.3227 1.0363
C -3.2680 -3.9983 -1.3900
Cl -0.9941 -2.1241 -3.8290
C 3.9571 3.0373 -0.3215
H 4.6088 2.1860 -0.0973
N 0.9763 1.8999 1.8157
H -0.0535 0.0788 1.7959
C 0.1507 1.9750 -1.1903
H 1.8820 -1.1808 1.8581
N -2.4737 -3.7382 -2.4476
O -1.5647 0.3552 -0.5147
C 2.0940 1.7205 0.8940
C -2.0508 -2.5082 -2.5376
H -1.9554 2.3291 -0.9902
H -5.2526 -6.5782 0.2878
H -1.1130 1.9959 0.5536
N -3.1651 -1.8863 -0.5434
S 1.4939 0.8981 -0.6400
C -1.1799 1.7438 -0.4975
S -3.8446 -5.6352 -1.3171
C -2.4111 -1.5426 -1.5751
H 1.2852 2.5336 2.5453
C 2.9999 0.6688 1.5605
H 0.0539 1.7899 -2.2588
O 3.5795 3.0386 -1.6845
H 0.3116 0.6965 3.4035
H 3.6025 0.1089 0.8462
H 0.4441 3.0160 -1.0585
C 0.7064 0.5757 2.3972
N -3.6149 -3.1344 -0.4367
H 3.6836 1.1949 2.2303
O -2.1355 0.5404 -2.6883
C 2.7730 3.0595 0.6374
H -5.6471 -4.8543 0.0698
C -2.0228 -0.0999 -1.6749
H 3.0650 2.2358 -1.8275
H 3.1257 3.4214 1.6101

Rotational constants (GHz): 0.389, 0.093, 0.085

### C#CC(=O)CC(=O)C(C)C, C8H10O2

20
C#CC(=O)CC(=O)C(C)C C8H10O2
H -2.1977 1.1350 1.3275
O 0.0185 -2.1270 -0.4874
H -2.9108 0.2963 -0.9323
H 1.2191 -0.6853 1.8245
H -2.6121 -1.3535 -0.3712
H -0.5453 0.8918 -0.5352
C 2.7396 0.9889 -2.1018
H -1.8590 -0.7893 -1.8541
C -0.9743 0.0097 -0.0454
H 2.1624 -1.3970 0.4903
C 1.9088 0.7296 0.4139
C -2.1597 -0.4882 -0.8534
H 3.0640 1.0874 -3.1089
H -1.7349 -0.4544 1.9309
C 0.1289 -1.0287 0.0040
O 1.9067 1.6492 1.2021
C 1.4115 -0.6540 0.7523
C -1.3826 0.4151 1.3746
H -0.5624 0.8741 1.9235
C 2.3793 0.9004 -0.9538

Rotational constants (GHz): 1.822, 0.946, 0.824

### CC(=O)Oc1ccc(C(F)(F)F)cn1, C8H6F3NO2

20
CC(=O)Oc1ccc(C(F)(F)F)cn1 C8H6F3NO2
O 2.6493 -0.8553 0.4688
C 0.2594 -0.1649 -0.5621
N -0.8290 -0.8522 -0.8285
C -1.9718 0.4881 0.7881
C -3.2366 0.8444 1.5042
F -3.0360 0.9600 2.8227
F -3.7231 2.0213 1.0856
H 3.7162 -0.3003 -2.3891
C -1.9384 -0.5232 -0.1560
C -0.8040 1.2013 1.0536
H 4.4801 -1.4292 -1.2394
O 1.3440 -0.5022 -1.3450
C 3.5586 -1.1604 -1.7417
H -0.8006 1.9950 1.7867
C 2.5163 -0.8334 -0.7208
F -4.1934 -0.0669 1.3209
H 1.2778 1.3845 0.5351
H -2.8244 -1.0973 -0.3841
C 0.3450 0.8729 0.3647
H 3.2109 -1.9821 -2.3636

Rotational constants (GHz): 2.217, 0.301, 0.287